## Conformers (computed, gas phase, atoms numbered as in the SMILES, hydrogens last, from a machine-learned potential, ±0.4 kJ/mol)

### CS[C@H]1CNc2nc[nH]c2[C@H](SC)C1

conformer: shape | energy above the lowest (kJ/mol)
1: C1-S2-C3-C4 163°; C10-C11-S12-C13 -63° | 0.0
2: C1-S2-C3-C4 162°; C10-C11-S12-C13 -65° | 0.8
3: C1-S2-C3-C4 59°; C10-C11-S12-C13 -63° | 3.3
4: C1-S2-C3-C4 50°; C10-C11-S12-C13 -64° | 4.0
5: C1-S2-C3-C4 75°; C10-C11-S12-C13 -27° | 4.9

### CS[C@H]1CNc2nc[nH]c2[C@@H](SC)C1

1: C1-S2-C3-C4 71°; C10-C11-S12-C13 66° | 0.0
2: C1-S2-C3-C4 169°; C10-C11-S12-C13 66° | 1.9
3: C1-S2-C3-C4 -66°; C10-C11-S12-C13 66° | 4.8
4: C1-S2-C3-C4 71°; C10-C11-S12-C13 -154° | 4.8
5: C1-S2-C3-C4 75°; C10-C11-S12-C13 64° | 5.5

### C#CC(O)(O)Cc1ccco1

1: C2-C3-O4-H13 167°; C2-C3-O5-H14 60°; C2-C3-C6-C7 177°; C3-C6-C7-C8 -115° | 0.0
2: C2-C3-O4-H13 -60°; C2-C3-O5-H14 -172°; C2-C3-C6-C7 174°; C3-C6-C7-C8 -87° | 1.3
3: C2-C3-O4-H13 -64°; C2-C3-O5-H14 -69°; C2-C3-C6-C7 54°; C3-C6-C7-C8 -121° | 4.0
4: C2-C3-O4-H13 55°; C2-C3-O5-H14 61°; C2-C3-C6-C7 -62°; C3-C6-C7-C8 -82° | 5.8
5: C2-C3-O4-H13 -49°; C2-C3-O5-H14 177°; C2-C3-C6-C7 -55°; C3-C6-C7-C8 -68° | 8.2

### CC(=O)NC[C@H](C)c1ccn(C(F)(F)F)c1

1: C1-C2-N4-C5 -173°; C2-N4-C5-C6 77°; N4-C5-C6-C7 -179°; C5-C6-C8-C9 65°; C10-N11-C12-F13 -36° | 0.0
2: C1-C2-N4-C5 -175°; C2-N4-C5-C6 80°; N4-C5-C6-C7 -178°; C5-C6-C8-C9 65°; C10-N11-C12-F13 85° | 0.2
3: C1-C2-N4-C5 176°; C2-N4-C5-C6 -102°; N4-C5-C6-C7 64°; C5-C6-C8-C9 -65°; C10-N11-C12-F13 35° | 1.1
4: C1-C2-N4-C5 -176°; C2-N4-C5-C6 77°; N4-C5-C6-C7 -179°; C5-C6-C8-C9 -82°; C10-N11-C12-F13 36° | 1.9
5: C1-C2-N4-C5 -180°; C2-N4-C5-C6 -104°; N4-C5-C6-C7 65°; C5-C6-C8-C9 82°; C10-N11-C12-F13 35° | 3.6

### O=[N+]([O-])c1ccc(/C=C/C[SiH3])cc1

1: O1-N2-C4-C5 -179°; C6-C7-C8-C9 -12°; C8-C9-C10-Si11 -105° | 0.0
2: O1-N2-C4-C5 -2°; C6-C7-C8-C9 175°; C8-C9-C10-Si11 105° | 0.1
3: O1-N2-C4-C5 1°; C6-C7-C8-C9 167°; C8-C9-C10-Si11 0° | 7.2

### O=[N+]([O-])c1ccc(/C=C\C[SiH3])cc1

1: O1-N2-C4-C5 1°; C6-C7-C8-C9 -129°; C8-C9-C10-Si11 100° | 0.0
2: O1-N2-C4-C5 -1°; C6-C7-C8-C9 -53°; C8-C9-C10-Si11 -102° | 0.0
3: O1-N2-C4-C5 -1°; C6-C7-C8-C9 -128°; C8-C9-C10-Si11 98° | 0.1
4: O1-N2-C4-C5 180°; C6-C7-C8-C9 -96°; C8-C9-C10-Si11 101° | 2.7